# Bonds broken and formed, computed (isolated molecules, 298.15 K, bond dissociation enthalpies in kcal/mol, ±0.5 kcal/mol)

COC(=O)CCCCCBr + ammonia, N → NCCCBr + CCC(=O)OC
Broken: C-C in COC(=O)CCCCCBr 89.7, N-H in ammonia, N 107.2
Formed: C-N in NCCCBr 86.4, C-H in CCC(=O)OC 101.8
ΔH = 196.9 - 188.2 = 8.7 kcal/mol